Distorted molecules, computed positions (Å), displacements from the relaxed shape (Å), forces (eV/Å, ±0.009) and work on the way back, half of force times distance (eV). Atoms in the order of the SMILES, hydrogens last

**CO[C@](O)([SiH3])CN(C)C**

atom x y z dx dy dz Fx Fy Fz work
C1 1.75 -2.05 -0.89 -0.07 -0.02 0.01 3.14 0.98 -0.64 0.12
O2 0.94 -0.90 -0.92 0.01 0.02 0.00 0.51 -0.45 -1.07 0.00
C3 -0.03 -0.92 0.03 -0.02 -0.01 -0.11 -0.09 0.42 3.41 0.19
O4 0.57 -0.85 1.39 -0.05 -0.01 0.00 0.33 0.26 -0.21 0.01
Si5 -1.15 -2.47 0.18 -0.03 0.00 -0.02 2.19 0.52 2.72 0.06
C6 -0.83 0.33 -0.01 0.01 -0.04 0.05 1.31 1.89 -5.33 0.16
N7 -0.08 1.55 0.36 0.01 0.01 -0.03 -0.25 -0.22 0.92 0.02
C8 -0.98 2.53 0.98 -0.01 -0.01 0.01 0.34 0.19 -1.46 0.01
C9 0.74 2.12 -0.70 0.03 0.00 -0.02 -1.47 2.19 0.42 0.03
H10 2.59 -1.92 -1.64 0.03 -0.07 0.02 -1.24 0.04 0.55 0.01
H11 1.29 -2.98 -1.11 0.00 -0.02 0.01 -1.00 -0.72 -0.20 -0.01
H12 2.31 -2.13 0.05 0.01 -0.02 -0.02 -0.48 -0.03 0.21 0.00
H13 0.79 0.11 1.56 0.00 -0.01 0.05 -0.48 -1.22 -0.63 0.01
H14 -1.64 -2.73 -1.04 -0.02 0.05 0.11 -1.18 -0.95 -3.11 0.18
H15 -0.36 -3.58 0.79 0.02 0.05 0.06 -0.28 0.15 -0.32 0.01
H16 -2.24 -2.15 1.05 0.02 0.02 -0.04 -0.63 0.25 0.54 0.01
H17 -1.15 0.46 -1.16 0.00 0.01 -0.05 0.07 -0.22 2.26 0.06
H18 -1.66 0.27 0.59 0.08 -0.01 0.03 -1.93 -0.24 1.34 0.06
H19 -1.75 2.95 0.31 -0.06 0.02 0.07 -0.03 -0.22 -0.47 0.02
H20 -1.50 2.15 1.81 0.02 0.03 0.00 -0.41 -0.80 1.12 0.02
H21 -0.42 3.39 1.29 -0.05 0.01 -0.04 0.70 0.57 0.37 0.02
H22 1.37 2.97 -0.31 0.05 0.05 -0.04 -0.60 -0.74 -0.05 0.03
H23 1.37 1.41 -1.10 0.02 0.05 0.01 1.03 -1.33 -0.73 0.03
H24 0.09 2.56 -1.50 0.02 0.02 -0.03 0.45 -0.33 0.35 0.00

Sum of the work: 1.06 eV. Energy above the relaxed shape: 1.05 eV

**C=C[C@H](CC#N)N=C=O**

atom x y z dx dy dz Fx Fy Fz work
C1 0.36 -1.05 -1.87 -0.10 -0.15 -0.03 -0.73 12.75 0.48 0.93
C2 0.32 0.05 -0.93 0.03 -0.06 0.06 0.36 1.03 -12.04 0.39
C3 -0.02 -0.05 0.33 -0.16 0.02 -0.16 6.15 -4.34 10.25 1.36
C4 -1.15 0.42 0.98 0.08 0.02 -0.01 -4.76 -0.72 2.84 0.21
C5 -2.23 -0.35 0.41 0.08 0.07 -0.03 -9.25 -8.72 -3.53 0.62
N6 -3.15 -1.24 -0.01 -0.01 -0.15 -0.02 7.85 7.75 3.49 0.66
N7 1.13 0.66 1.30 -0.01 -0.03 0.07 2.96 0.60 -1.83 0.09
C8 2.34 0.94 0.97 0.04 0.01 -0.03 -3.20 -0.23 0.81 0.08
O9 3.43 1.33 0.84 0.01 0.10 -0.05 -0.60 -0.49 0.00 0.03
H10 0.50 -1.87 -1.49 -0.01 0.05 0.00 0.97 -9.50 3.74 0.24
H11 0.51 -0.80 -2.88 -0.05 -0.07 0.02 0.09 -0.07 -1.08 0.01
H12 0.27 1.18 -1.38 0.03 0.05 -0.03 0.20 -2.81 0.91 0.08
H13 0.26 -1.15 0.80 0.00 -0.02 0.07 -1.22 2.04 -1.52 0.07
H14 -1.48 1.37 0.79 -0.10 -0.07 0.08 0.07 3.01 -0.72 0.14
H15 -1.30 0.35 2.13 -0.05 0.01 0.05 1.11 -0.30 -1.80 0.07

Sum of the work: 4.97 eV. Energy above the relaxed shape: 5.20 eV